# Geometry, computed (gas phase, Å, at the energy minimum)

## C=C(C)[C@@H]1C[C@H]1/C=C/C1CC1, C11H16

Rotational constants (GHz): 2.996, 0.412, 0.389

27
C=C(C)[C@@H]1C[C@H]1/C=C/C1CC1
H 3.1466 -0.1706 -1.7095
C -2.8736 0.8118 0.2809
H -1.2553 1.3839 -1.0475
H 1.0549 0.3299 -1.1258
C -2.6776 1.9461 1.2437
H 4.5888 0.6002 -0.9138
H 1.3955 -1.1050 1.5463
H 3.5476 -2.2835 -0.4557
H -2.2856 -1.5346 -1.1879
C 4.0392 -1.3938 -0.0916
H -4.8374 0.3472 0.8806
C 1.7026 -0.5749 0.6491
H -1.0264 -0.7594 -2.2505
H 3.6047 0.2233 1.3228
C -1.6940 0.5146 -0.5704
C 3.7834 -0.1140 -0.8401
H -3.5545 2.0961 1.8695
C 0.7650 -0.2119 -0.2299
H 5.0156 -1.5480 0.3413
H -0.9521 -1.0209 0.8284
H -4.1515 -0.6839 -0.4901
C -4.0129 0.1187 0.2196
C -0.6700 -0.4927 -0.0736
H -1.8147 1.7568 1.8844
C -1.5185 -0.7826 -1.2892
C 3.1554 -0.3260 0.5048
H -2.4752 2.8731 0.7042

## C=C(C)[C@@H]1C[C@H]1/C=C\C1CC1, C11H16

Rotational constants (GHz): 1.813, 0.611, 0.518

27
C=C(C)[C@@H]1C[C@H]1/C=C\C1CC1
C -1.1778 2.1655 -2.3707
H 0.0110 0.4019 1.9649
H 1.6376 2.7834 -0.9837
C 0.0997 -1.2768 3.4095
C -0.5873 -0.3672 2.4301
H 1.7056 -1.9133 -0.7958
H 0.1312 3.6533 -0.6639
C -0.0805 -0.6763 -0.8031
H 1.5491 -2.8036 1.3856
H -1.3350 -0.6023 -2.6336
C 0.5901 2.6677 -0.7000
H -1.5716 3.1659 -2.2566
H -1.6150 -0.0967 2.6197
C 0.8698 -1.6056 -0.1743
H -0.9350 -0.3825 -0.2114
H 0.2238 -1.5227 -2.8369
C -0.1183 1.7631 -1.6654
H 1.1511 -1.1061 3.5884
H 0.5788 2.2381 0.3034
H -1.6695 1.5138 -3.0783
C 0.7868 -2.1020 1.0657
H -0.4608 -1.6235 4.2640
C -0.3249 -0.7681 -2.2925
H 1.5171 0.3556 -1.8976
C 0.4429 0.3914 -1.7526
C -0.2841 -1.7908 2.0490
H -1.1345 -2.4620 2.0359

## FC(F)(F)[C@@H]1CCC[C@@H]2CCCC[C@@H]2C1, C12H19F3

Rotational constants (GHz): 1.184, 0.338, 0.296

34
FC(F)(F)[C@@H]1CCC[C@@H]2CCCC[C@@H]2C1
H -0.8948 -0.4754 1.7023
F 3.3218 -2.4223 0.4208
F 2.1210 -3.9558 -0.5012
H 0.5388 1.3167 2.5477
H -1.2915 2.9563 -0.2928
H -2.8429 3.0354 0.5236
C -2.2898 1.0530 -0.1221
C -0.2599 0.0659 0.9912
H 2.3626 -0.7857 -1.4720
C -0.2019 0.5878 -1.5189
C 1.0674 -0.6932 0.8666
H 1.8534 0.0073 0.5732
C -1.9396 2.4335 0.4171
H -1.8942 1.8297 2.4770
H -2.8289 1.1319 -1.0686
H 0.1249 -2.3711 -0.1440
H -0.9566 3.2786 2.1521
H -2.9669 0.5670 0.5874
H 0.6057 1.2568 -1.2087
H 1.7156 -2.2634 -2.1566
C -1.2209 2.2984 1.7530
F 1.7546 -3.3912 1.5389
C 1.0891 -1.8562 -0.1331
H -0.8211 1.1629 -2.2113
H 0.7321 1.9719 0.9358
C 0.3744 -0.6073 -2.2755
H -1.4397 -0.8385 -0.5451
C -1.0588 0.1623 -0.3177
C 1.4594 -1.3959 -1.5478
H 1.3392 -1.0507 1.8605
H -0.4492 -1.2815 -2.5277
C 2.0737 -2.9051 0.3303
H 0.7940 -0.2671 -3.2242
C 0.0292 1.4450 1.5897

## FC(F)(F)[C@@H]1CCC[C@H]2CCCC[C@@H]2C1, C12H19F3

Rotational constants (GHz): 1.194, 0.338, 0.288

34
FC(F)(F)[C@@H]1CCC[C@H]2CCCC[C@@H]2C1
H 2.3293 1.3937 2.3815
C -0.0136 0.6487 1.0131
F -1.9866 -0.8567 -4.0661
C 1.9023 0.4305 2.6761
F 0.1181 -0.4238 -4.1464
C 0.6397 -0.4085 0.1087
H 0.2165 -1.3906 0.3602
C 2.5150 -0.6704 1.8236
H 3.5993 -0.6934 1.9402
H 2.5801 -1.2613 -0.2534
C -1.5400 0.7005 0.9536
H 1.2795 -0.4837 -1.9430
H 2.1429 0.2839 3.7300
H 0.3738 1.6210 0.6782
H -1.9341 -0.1871 1.4616
C -0.8343 -0.7360 -2.0020
C -2.1297 -0.5139 -1.2088
H 2.5926 0.4724 0.0096
H 0.4018 0.9650 -1.5265
H -0.0579 1.2519 3.0770
C 0.4187 -0.1181 -1.3817
C -0.9917 -0.2315 -3.4191
H -2.9729 -0.5830 -1.8958
H -2.2471 -1.3432 -0.5089
H 2.1371 -1.6403 2.1614
H -1.8571 1.5561 1.5556
C 0.3952 0.4602 2.4763
H -0.6761 -1.8111 -2.1145
H -1.7941 1.6212 -0.9951
H -0.0292 -0.4846 2.8344
C 2.1505 -0.4671 0.3611
C -2.2043 0.7913 -0.4170
F -1.2657 1.0819 -3.4668
H -3.2580 1.0262 -0.2573

## CSCOC(=O)OCc1ccc(C#N)cc1, C11H11NO3S

Rotational constants (GHz): 0.713, 0.249, 0.210

27
CSCOC(=O)OCc1ccc(C#N)cc1
C -1.3186 -0.0866 1.5669
C 1.4521 -1.0224 0.6887
C 2.9039 0.6544 -0.2626
H -3.3596 1.6830 -2.5577
H 0.6366 -2.5559 1.9481
H -2.8833 1.7985 1.9705
H 1.1827 -2.7993 -0.4854
O -0.7256 0.8399 2.0509
H 1.8887 0.8586 1.6156
S -2.7112 2.1854 -0.3446
C 3.1112 -0.1637 -1.3735
O -2.5761 -0.0693 1.1180
C 2.4901 -1.4119 -1.4576
C 1.6663 -1.8335 -0.4259
H 0.7177 -0.9481 2.7074
C 3.9689 0.2772 -2.4360
H -4.6617 1.2657 -1.4303
C 2.0734 0.2225 0.7620
H 2.6603 -2.0373 -2.3215
O -0.8466 -1.3227 1.4007
C 0.5344 -1.4874 1.7817
C -3.5873 1.2294 -1.5968
C -3.1780 1.2323 1.0918
H -4.2465 1.0403 1.0924
H -3.2403 0.1997 -1.5983
N 4.6616 0.6321 -3.2936
H 3.3867 1.6190 -0.2107

## COC(CC(C)=O)(OC)B(O)O, C6H13BO5

Rotational constants (GHz): 1.129, 0.824, 0.634

25
COC(CC(C)=O)(OC)B(O)O
B 1.4749 -1.1264 0.9576
H -2.2236 2.6478 0.9988
H 2.7547 -1.3621 -0.4303
O -0.6042 -0.7518 -0.4604
H -0.0940 1.8855 -0.1170
O -1.0263 0.2629 2.5378
H -0.0999 0.5892 -2.3853
H -3.1617 1.3304 1.7547
C 0.6025 -0.1547 -0.0138
H -1.4247 -2.3884 -1.3095
H 0.3403 -0.8928 2.5130
C -1.0778 0.9300 1.5222
H 0.9952 1.9354 -1.9803
H -2.5858 1.2010 0.0676
H 1.5443 0.6417 -3.0544
C -2.3554 1.5672 1.0684
H -0.0893 -2.7498 -0.1967
C 0.9344 0.8656 -2.1841
O 1.1187 -1.3966 2.2249
O 1.4686 0.1028 -1.1121
C -0.4448 -2.0664 -0.9710
H 0.9528 1.5488 1.2680
C 0.1457 1.1527 0.6513
O 2.6022 -1.6914 0.4599
H 0.2532 -2.0807 -1.8093